# Geometry and vibrations (calculated, isolated molecules, Å, at the energy minimum)

## C=CCC[C@@H](C=C)c1ccc(OC)cc1, C14H18O

Frequencies (harmonic, cm-1): 32, 33, 70, 77, 96, 100, 126, 171, 180, 197, 264, 276, 303, 372, 382, 405, 424, 444, 459, 502, 549, 594, 634, 650, 662, 722, 754, 819, 825, 845, 874, 885, 935, 940, 945, 966, 978, 987, 1017, 1023, 1030, 1037, 1078, 1083, 1104, 1115, 1136, 1183, 1196, 1213, 1220, 1237, 1246, 1285, 1307, 1316, 1322, 1336, 1338, 1359, 1379, 1397, 1450, 1455, 1458, 1479, 1487, 1494, 1506, 1518, 1555, 1629, 1664, 1686, 1692, 3012, 3021, 3024, 3032, 3072, 3083, 3088, 3130, 3131, 3142, 3151, 3157, 3174, 3180, 3204, 3218, 3232, 3240
Zero-point energy: 746.5 kJ/mol
Entropy at 298.15 K (vibrations below 60 cm^-1 counted as 60): 520.5 J/(mol K)
Rotational constants (GHz): 0.840, 0.380, 0.305

33
C=CCC[C@@H](C=C)c1ccc(OC)cc1
C -1.8977 -1.3660 -2.6070
C -0.6241 -1.4645 -2.9863
C 0.4165 -0.4160 -2.7459
C 1.5634 -0.9171 -1.8662
C 1.1173 -1.3121 -0.4502
C 2.2795 -1.9114 0.2994
C 2.7046 -1.5653 1.5137
C 0.4517 -0.1730 0.2811
C -0.8072 -0.3304 0.8423
C -1.4449 0.7053 1.5292
C -0.8059 1.9329 1.6554
O -1.3266 3.0122 2.3004
C -2.5956 2.8433 2.8991
C 0.4613 2.1124 1.0950
C 1.0762 1.0721 0.4220
H -2.6090 -2.1547 -2.8061
H -2.2574 -0.4861 -2.0890
H -0.2938 -2.3657 -3.4948
H 0.8317 -0.0941 -3.7041
H -0.0479 0.4577 -2.2856
H 2.3358 -0.1480 -1.8012
H 2.0303 -1.7870 -2.3367
H 0.3668 -2.1020 -0.5645
H 2.8001 -2.7042 -0.2300
H 3.5497 -2.0643 1.9653
H 2.2205 -0.7838 2.0827
H -1.3145 -1.2817 0.7428
H -2.4237 0.5372 1.9506
H -3.3563 2.6057 2.1534
H -2.8341 3.7910 3.3697
H -2.5730 2.0563 3.6548
H 0.9434 3.0733 1.2044
H 2.0628 1.2280 0.0058

## C#Cc1ncc(Br)c(/C=N\O)n1, C7H4BrN3O

Frequencies (harmonic, cm-1): 63, 72, 109, 147, 152, 236, 248, 287, 377, 390, 423, 501, 512, 560, 598, 672, 678, 712, 728, 798, 830, 835, 881, 973, 973, 1040, 1059, 1206, 1236, 1292, 1373, 1389, 1442, 1526, 1581, 1584, 1627, 2184, 3191, 3220, 3351, 3460
Zero-point energy: 266.3 kJ/mol
Entropy at 298.15 K (vibrations below 60 cm^-1 counted as 60): 435.5 J/(mol K)
Rotational constants (GHz): 1.031, 0.462, 0.319

16
C#Cc1ncc(Br)c(/C=N\O)n1
C 0.5448 3.4307 1.4162
C 0.3515 2.2557 1.2358
C 0.1297 0.8580 1.0050
N 0.0092 0.0688 2.0742
C -0.1905 -1.2237 1.8248
C -0.2707 -1.7317 0.5375
Br -0.5510 -3.5717 0.2999
C -0.1347 -0.8374 -0.5326
C -0.1988 -1.2602 -1.9271
N -0.0877 -0.5416 -2.9969
O 0.1149 0.7925 -2.8773
N 0.0659 0.4648 -0.2702
H 0.7159 4.4662 1.5789
H -0.2892 -1.8802 2.6790
H -0.3579 -2.3086 -2.1272
H 0.1488 1.0182 -1.9203

## OB(O)[C@@H]1O[C@@H]1c1ccc(Cl)cc1, C8H8BClO3

Frequencies (harmonic, cm-1): 25, 41, 57, 116, 137, 202, 238, 299, 329, 376, 408, 420, 476, 520, 535, 572, 625, 636, 654, 685, 729, 770, 814, 846, 865, 878, 943, 969, 988, 1022, 1034, 1044, 1070, 1117, 1120, 1135, 1192, 1212, 1272, 1297, 1310, 1327, 1412, 1431, 1444, 1479, 1535, 1619, 1650, 3120, 3141, 3181, 3192, 3213, 3214, 3823, 3856
Zero-point energy: 404.4 kJ/mol
Entropy at 298.15 K (vibrations below 60 cm^-1 counted as 60): 454.9 J/(mol K)
Rotational constants (GHz): 1.419, 0.362, 0.343

21
OB(O)[C@@H]1O[C@@H]1c1ccc(Cl)cc1
O -2.5098 -2.1395 -0.7026
B -1.6732 -1.7477 0.2916
O -2.0853 -0.8702 1.2399
C -0.2188 -2.3399 0.3216
O 0.5846 -1.9292 1.4647
C 0.9612 -1.4592 0.1823
C 0.8397 0.0046 -0.0630
C 0.7199 0.4850 -1.3662
C 0.6152 1.8474 -1.6110
C 0.6347 2.7303 -0.5382
Cl 0.5004 4.4301 -0.8355
C 0.7593 2.2732 0.7656
C 0.8631 0.9059 0.9966
H -3.3700 -1.7190 -0.6365
H -1.3808 -0.7031 1.8727
H -0.0597 -3.3761 0.0437
H 1.8654 -1.9205 -0.2026
H 0.6980 -0.2095 -2.1958
H 0.5145 2.2259 -2.6173
H 0.7758 2.9780 1.5836
H 0.9659 0.5336 2.0065

## C[Si](C)(C)C(=O)/C=C/[C@@H](O)Oc1ccccc1, C13H18O3Si

Frequencies (harmonic, cm-1): 20, 29, 35, 48, 62, 103, 115, 132, 141, 146, 150, 156, 183, 206, 210, 213, 238, 249, 295, 338, 383, 388, 419, 458, 512, 536, 554, 610, 623, 637, 663, 684, 703, 704, 709, 721, 766, 769, 780, 826, 837, 866, 870, 875, 884, 908, 978, 982, 998, 1014, 1017, 1044, 1062, 1105, 1152, 1171, 1194, 1199, 1247, 1259, 1292, 1293, 1300, 1308, 1317, 1324, 1360, 1372, 1447, 1453, 1456, 1460, 1466, 1469, 1476, 1492, 1532, 1639, 1648, 1652, 1696, 3029, 3029, 3035, 3043, 3108, 3109, 3119, 3120, 3120, 3128, 3165, 3185, 3186, 3192, 3204, 3213, 3227, 3802
Zero-point energy: 739.6 kJ/mol
Entropy at 298.15 K (vibrations below 60 cm^-1 counted as 60): 607.4 J/(mol K)
Rotational constants (GHz): 0.990, 0.159, 0.146

35
C[Si](C)(C)C(=O)/C=C/[C@@H](O)Oc1ccccc1
C -1.4440 -3.2723 0.9622
Si 0.2065 -3.4823 0.1102
C 0.7790 -5.2450 0.2223
C 0.1103 -2.9350 -1.6744
C 1.5509 -2.4579 1.0462
O 2.4988 -3.0737 1.5239
C 1.5112 -0.9856 1.2255
C 0.5511 -0.2133 0.7104
C 0.4948 1.2784 0.8642
O 1.6671 1.8387 1.3632
O 0.1641 1.7681 -0.4175
C -0.3066 3.0558 -0.5116
C -0.8125 3.4101 -1.7601
C -1.3239 4.6827 -1.9605
C -1.3385 5.6077 -0.9192
C -0.8257 5.2458 0.3181
C -0.2981 3.9734 0.5336
H -1.3683 -3.5307 2.0193
H -2.1843 -3.9355 0.5109
H -1.8251 -2.2536 0.8935
H 0.8788 -5.5533 1.2626
H 1.7532 -5.3662 -0.2502
H 0.0704 -5.9130 -0.2697
H -0.5639 -3.5928 -2.2263
H 1.0902 -2.9914 -2.1498
H -0.2562 -1.9147 -1.7849
H 2.3216 -0.5619 1.8084
H -0.2647 -0.6401 0.1405
H -0.2883 1.5589 1.5741
H 2.3864 1.5873 0.7754
H -0.7998 2.6766 -2.5533
H -1.7156 4.9516 -2.9312
H -1.7375 6.5991 -1.0751
H -0.8182 5.9591 1.1302
H 0.1368 3.7250 1.4887

## CC[P@@](CSC)c1nn[nH]c1NCc1cccc(CCO)c1, C15H23N4OPS

Frequencies (harmonic, cm-1): 12, 16, 40, 51, 59, 74, 77, 85, 94, 104, 115, 132, 148, 153, 156, 171, 206, 228, 245, 257, 277, 289, 300, 316, 362, 376, 415, 419, 454, 460, 479, 495, 512, 558, 585, 659, 669, 673, 701, 714, 719, 730, 732, 753, 765, 773, 779, 804, 814, 875, 900, 914, 922, 974, 981, 988, 992, 993, 1002, 1012, 1018, 1019, 1044, 1053, 1060, 1062, 1087, 1115, 1125, 1170, 1181, 1185, 1187, 1200, 1213, 1247, 1269, 1270, 1277, 1282, 1287, 1336, 1347, 1350, 1355, 1356, 1381, 1394, 1413, 1428, 1431, 1440, 1464, 1472, 1477, 1481, 1489, 1499, 1500, 1508, 1518, 1527, 1542, 1623, 1637, 1655, 3013, 3034, 3035, 3040, 3041, 3049, 3055, 3062, 3087, 3093, 3107, 3112, 3114, 3115, 3140, 3150, 3166, 3173, 3183, 3196, 3538, 3657, 3758
Zero-point energy: 977.7 kJ/mol
Entropy at 298.15 K (vibrations below 60 cm^-1 counted as 60): 685.0 J/(mol K)
Rotational constants (GHz): 0.388, 0.173, 0.167

45
CC[P@@](CSC)c1nn[nH]c1NCc1cccc(CCO)c1
C -0.6221 2.4913 1.3599
C -1.5564 2.6800 0.1694
P -2.3325 1.0908 -0.3450
C -3.2447 1.6427 -1.8541
S -3.8741 0.2209 -2.7852
C -2.6303 0.1109 -4.0858
C -0.9060 0.3064 -1.1204
N 0.1011 0.9525 -1.7877
N 0.9863 0.0905 -2.1849
N 0.5441 -1.1330 -1.8069
C -0.6144 -1.0457 -1.1252
N -1.2767 -2.1405 -0.6023
C -0.5088 -2.9452 0.3738
C 0.1956 -2.0938 1.3964
C -0.5118 -1.5165 2.4519
C 0.1214 -0.6192 3.3003
C 1.4516 -0.2685 3.0823
C 2.1750 -0.8317 2.0337
C 3.5821 -0.3944 1.7348
C 3.6747 0.4628 0.4759
O 3.4806 -0.3487 -0.6719
C 1.5349 -1.7647 1.2151
H 0.1995 1.8209 1.1068
H -0.1967 3.4441 1.6734
H -1.1494 2.0571 2.2091
H -2.3741 3.3566 0.4284
H -1.0200 3.1082 -0.6784
H -2.6194 2.2515 -2.5089
H -4.1020 2.2403 -1.5440
H -2.9077 -0.7398 -4.7042
H -1.6375 -0.0515 -3.6748
H -2.6369 1.0114 -4.6954
H 1.1136 -1.9400 -1.9920
H -2.1568 -1.8285 -0.2122
H 0.2147 -3.5529 -0.1711
H -1.2197 -3.6271 0.8363
H -1.5556 -1.7623 2.6030
H -0.4234 -0.1781 4.1235
H 1.9300 0.4528 3.7326
H 4.2327 -1.2600 1.5964
H 3.9740 0.1792 2.5764
H 2.9274 1.2595 0.5156
H 4.6631 0.9271 0.4295
H 2.8791 0.0961 -1.2784
H 2.0955 -2.2114 0.4045